## Star of single atoms of H, O and Si, Si7H6O7, calculated

Start (Å):
Si 0.06 4.66 0.02
O -0.33 3.37 0.03
Si -1.33 0.85 -0.05
O -1.76 -0.49 -0.01
H -2.01 -1.77 0.01
Si -2.49 -3.05 -0.02
O -1.18 -2.75 0.03
H -0.17 -1.95 -0.02
Si 0.94 -1.08 0.01
O 2.03 -0.29 0.07
H 3.36 0.51 0.08
Si 4.27 1.20 -0.07
O 2.16 1.56 -0.21
H 0.66 1.48 -0.01
Si -2.10 1.45 -0.02
O -3.29 1.51 0.01
H -3.15 0.61 -0.12
Si 1.09 -2.78 -0.06
O 2.41 -3.51 0.04
H 2.08 -1.69 0.06

Relaxed: Si7H6O7
Energy released: 119.2 eV, ±2%

Relaxed positions (Å):
Si (0.37, 2.07, -2.22); O (-0.78, 1.21, -1.41); Si (-1.26, 0.65, 0.06); O (-1.02, -1.00, 0.03); H (0.79, -1.93, 0.05); Si (-2.10, -2.24, -0.15); O (-1.15, -3.56, -0.22); H (2.00, -0.08, -0.65); Si (2.77, 0.24, 0.57); O (2.78, 1.87, 0.80); H (-0.32, 1.14, 1.09); Si (2.07, 3.27, 0.31); O (1.21, 2.79, -1.01); H (2.13, -0.40, 1.73); Si (-3.54, 1.50, 0.35); O (-4.48, 0.17, 0.17); H (-4.11, -0.71, 0.03); Si (0.43, -4.13, -0.17); O (1.29, -2.76, 0.01); H (4.15, -0.23, 0.41)